# Bond lengths and angles (calculated, gas phase, atoms numbered as in the SMILES, hydrogens last)

## CC(=O)[C@H](C)CN

bond: length (Å)
C1-C2: 1.505
C2=O3: 1.214
C2-C4: 1.519
C4-C5: 1.530
C4-C6: 1.519
C6-N7: 1.461

angle: value (degrees)
C1-C2-O3: 121.6
C1-C2-C4: 117.0
O3-C2-C4: 121.4
C2-C4-C5: 108.8
C2-C4-C6: 110.8
C5-C4-C6: 111.2
C4-C6-N7: 110.3

## CC(=O)[C@H](CN)CB(O)O

bond: length (Å)
C1-C2: 1.499
C2=O3: 1.218
C2-C4: 1.522
C4-C5: 1.534
C5-N6: 1.461
C4-C7: 1.536
C7-B8: 1.580
B8-O9: 1.364
B8-O10: 1.363

angle: value (degrees)
C1-C2-O3: 121.7
C1-C2-C4: 117.9
O3-C2-C4: 120.4
C2-C4-C5: 108.8
C2-C4-C7: 111.9
C5-C4-C7: 109.4
C4-C5-N6: 112.1
C4-C7-B8: 115.3
C7-B8-O9: 118.8
C7-B8-O10: 123.3
O9-B8-O10: 118.0

## CC(=O)[C@H](CN)CC(C)(C)C

bond: length (Å)
C1-C2: 1.507
C2=O3: 1.214
C2-C4: 1.515
C4-C5: 1.552
C5-N6: 1.452
C4-C7: 1.525
C7-C8: 1.537
C8-C9: 1.528
C8-C10: 1.528
C8-C11: 1.527

angle: value (degrees)
C1-C2-O3: 121.6
C1-C2-C4: 116.7
O3-C2-C4: 121.6
C2-C4-C5: 106.4
C2-C4-C7: 113.2
C5-C4-C7: 111.1
C4-C5-N6: 116.4
C4-C7-C8: 116.5
C7-C8-C9: 110.7
C7-C8-C10: 107.6
C7-C8-C11: 111.4
C9-C8-C10: 108.7
C9-C8-C11: 109.5
C10-C8-C11: 108.9